Geometry and vibrations of C=CC/C(Br)=N\C, C5H8BrN (calculated, gas phase, Å, at the energy minimum)

15
C5H8BrN
C -1.509 1.136 0.673
H -1.645 1.008 -0.393
H 2.349 -0.130 -0.866
C 1.512 0.371 -1.356
C -0.728 0.327 1.384
H 1.129 -0.640 0.992
N 0.424 -0.569 -1.615
H -0.626 0.485 2.451
C 0.064 -0.830 0.837
Br -1.620 -2.267 -0.990
H 1.184 1.198 -0.726
H 1.860 0.766 -2.305
C -0.169 -1.066 -0.628
H -0.182 -1.734 1.393
H -2.043 1.945 1.149

Frequencies (harmonic, cm-1): 41, 57, 124, 145, 246, 263, 329, 345, 451, 551, 616, 736, 900, 943, 949, 1010, 1020, 1065, 1099, 1114, 1158, 1244, 1325, 1355, 1433, 1455, 1475, 1499, 1520, 1692, 1717, 3027, 3039, 3097, 3097, 3147, 3147, 3164, 3242
Zero-point energy: 316.1 kJ/mol
Entropy at 298.15 K (vibrations below 60 cm^-1 counted as 60): 392.6 J/(mol K)
Rotational constants (GHz): 2.322, 1.240, 0.941